Geometry and vibrations, computed (gas phase, Å, at the energy minimum)

O/N=C\N1C[C@H](C(F)F)[C@H]1B(O)O, C5H9BF2N2O3

22
C5H9BF2N2O3
N -0.4405 1.0018 -0.1219
F 1.8628 -0.0442 2.1294
H -1.0907 -1.2725 1.4397
H 1.2260 -1.9260 2.0832
C -0.7129 0.9130 1.3237
O -0.8377 -2.6212 -0.7534
C 0.1322 -0.3808 -0.1839
H 1.2967 1.4261 -3.2734
C 0.8287 -0.9243 2.2418
H -0.5023 -0.1630 -2.7059
H -1.2193 -3.1745 -1.4388
O -0.8490 -1.0413 -2.4942
H 1.2193 -0.3545 -0.3004
C 0.0414 2.1495 -0.6710
F 0.3844 -0.8416 3.5258
C -0.2789 -0.5635 1.2997
B -0.5473 -1.3727 -1.2208
H -0.0597 1.5475 1.9239
N 0.6384 2.3609 -1.7872
O 0.8111 1.1338 -2.4998
H -1.7526 1.0965 1.5842
H -0.1502 3.0507 -0.1008

Frequencies (harmonic, cm-1): 27, 42, 69, 100, 102, 172, 187, 212, 232, 279, 314, 341, 392, 435, 480, 531, 561, 576, 611, 650, 700, 764, 798, 833, 868, 895, 921, 964, 989, 1039, 1057, 1090, 1103, 1128, 1151, 1170, 1179, 1214, 1262, 1282, 1295, 1325, 1364, 1374, 1386, 1410, 1415, 1444, 1458, 1520, 1722, 3041, 3055, 3100, 3114, 3126, 3178, 3690, 3850, 3854
Zero-point energy: 433 kJ/mol
Entropy at 298.15 K (vibrations below 60 cm^-1 counted as 60): 473.1 J/(mol K)
Rotational constants (GHz): 1.052, 0.584, 0.436

O/N=C\N1C[C@H](C(F)F)[C@@H]1B(O)O, C5H9BF2N2O3

22
C5H9BF2N2O3
H -3.5103 -1.2144 -0.2377
O 0.0129 -2.0369 -1.9854
H -0.9775 0.9351 -1.6403
C 1.4273 -0.0560 0.5576
H 1.5727 1.4190 -1.0486
C 2.1739 0.6831 -0.5141
C 0.6552 0.8964 1.4842
N -0.5842 0.5686 0.7501
O -0.6954 0.2020 -2.1944
C -1.7790 0.5224 1.4324
H -0.1517 -2.0401 -2.9307
F 2.6730 -0.1910 -1.4252
O -2.6663 -0.7748 -0.1193
H -0.1676 -1.5383 0.6855
B -0.2546 -0.8309 -1.4266
H 0.6368 0.5475 2.5184
H 2.1088 -0.7552 1.0335
H 0.9353 1.9485 1.4561
H -1.8429 1.1112 2.3388
C 0.0513 -0.6331 0.1152
N -2.8516 -0.0963 1.1084
F 3.2341 1.3331 0.0419

Frequencies (harmonic, cm-1): 49, 70, 76, 86, 106, 133, 164, 211, 237, 268, 324, 364, 396, 400, 479, 512, 559, 564, 580, 610, 632, 702, 775, 831, 896, 910, 919, 954, 971, 1029, 1040, 1056, 1103, 1120, 1131, 1152, 1190, 1235, 1255, 1271, 1281, 1326, 1328, 1345, 1385, 1388, 1409, 1460, 1469, 1523, 1714, 3040, 3053, 3093, 3104, 3132, 3185, 3824, 3852, 3859
Zero-point energy: 431 kJ/mol
Entropy at 298.15 K (vibrations below 60 cm^-1 counted as 60): 475.8 J/(mol K)
Rotational constants (GHz): 1.184, 0.614, 0.452

C#CCO[SiH2]CC=C, C6H10OSi

18
C6H10OSi
C -1.1067 0.1969 2.4116
H 2.3202 -1.1544 3.0156
H 0.9650 -0.6504 -0.3433
H 1.4005 1.0561 -0.4236
H -1.4708 0.6789 3.3172
H -1.7828 -0.6314 2.1804
C 0.2378 -0.3362 2.6543
C 0.5526 -0.8931 -2.9798
C 1.3441 -0.7739 2.8440
C 0.6902 0.3094 -0.7830
H 0.5134 -0.8794 -4.0590
H -1.9263 -0.3772 -0.4833
C 0.6855 0.2335 -2.2774
H 0.7407 1.1763 -2.8106
O -1.1316 1.1619 1.3803
Si -1.0306 0.7707 -0.2155
H -1.4881 1.9681 -0.9386
H 0.4868 -1.8558 -2.4893

Frequencies (harmonic, cm-1): 26, 54, 57, 67, 155, 213, 218, 296, 309, 416, 514, 556, 596, 642, 679, 749, 761, 790, 857, 906, 923, 938, 946, 963, 1018, 1034, 1047, 1144, 1181, 1219, 1300, 1327, 1403, 1440, 1465, 1507, 1680, 2176, 2225, 2274, 3024, 3047, 3096, 3103, 3142, 3152, 3238, 3463
Zero-point energy: 367 kJ/mol
Entropy at 298.15 K (vibrations below 60 cm^-1 counted as 60): 427.5 J/(mol K)
Rotational constants (GHz): 2.767, 0.940, 0.756

C[S@](=O)/N=C/C=C/[SiH3], C4H9NOSSi

17
C4H9NOSSi
H 3.9100 -0.2898 0.0652
H -0.4752 -0.3627 -1.6659
H -0.1115 0.9629 1.1404
S 2.4646 1.4085 0.8923
H 2.9288 -0.8382 1.4652
Si -3.4169 -0.8668 -1.3975
O 1.8110 1.5915 2.1996
C -2.1033 -0.1086 -0.3240
H -2.3616 0.2734 0.6607
C -0.8175 -0.0058 -0.7014
C 0.1959 0.5840 0.1628
C 3.5235 -0.0293 1.0468
H 4.3295 0.2458 1.7219
H -4.4825 0.1159 -1.6706
N 1.4183 0.6431 -0.2147
H -4.0197 -2.0291 -0.7178
H -2.7931 -1.2950 -2.6632

Frequencies (harmonic, cm-1): 57, 86, 92, 127, 181, 192, 221, 288, 311, 346, 382, 446, 558, 630, 643, 707, 726, 827, 833, 943, 956, 956, 971, 972, 1010, 1034, 1134, 1159, 1244, 1317, 1331, 1365, 1456, 1466, 1610, 1657, 2256, 2257, 2265, 3052, 3073, 3123, 3162, 3167, 3170
Zero-point energy: 322 kJ/mol
Entropy at 298.15 K (vibrations below 60 cm^-1 counted as 60): 424.5 J/(mol K)
Rotational constants (GHz): 5.278, 0.443, 0.426

C[S@](=O)/N=C/C=C\[SiH3], C4H9NOSSi

17
C4H9NOSSi
H -2.6175 3.0378 0.3746
H -0.6658 4.0469 1.3251
Si -1.2193 2.7942 0.7771
H 0.0373 0.1075 0.8706
H 0.9710 1.0799 -1.9443
H 1.0740 -3.5478 -1.2342
C -0.2381 2.3325 -0.7403
C 0.5335 0.0660 -0.0997
H 0.4160 -4.3457 0.2277
S 1.2448 -2.2066 0.7260
C 0.4695 -3.4208 -0.3404
H -1.1809 1.7460 1.8096
C 0.4431 1.2021 -1.0053
H -0.2150 3.0872 -1.5222
O 0.2895 -1.9391 1.8152
N 1.1856 -0.9794 -0.4553
H -0.5277 -3.0606 -0.5841

Frequencies (harmonic, cm-1): 45, 59, 84, 123, 196, 210, 229, 304, 332, 351, 416, 478, 554, 621, 643, 706, 741, 789, 790, 948, 956, 959, 970, 972, 1016, 1034, 1092, 1146, 1245, 1331, 1353, 1402, 1456, 1466, 1598, 1654, 2256, 2258, 2278, 3052, 3096, 3122, 3162, 3165, 3171
Zero-point energy: 322 kJ/mol
Entropy at 298.15 K (vibrations below 60 cm^-1 counted as 60): 425.1 J/(mol K)
Rotational constants (GHz): 3.282, 0.591, 0.532

C[S@](=O)/N=C\C=C/[SiH3], C4H9NOSSi

17
C4H9NOSSi
H -2.2249 -0.7090 -3.7541
H -0.2638 0.5837 -3.2550
O -0.1004 -0.6494 2.6524
C -0.7130 -0.7653 -0.2292
H -0.0897 1.1116 -1.1222
H -1.4086 -2.3748 -1.3114
H -0.0575 -1.7157 -3.9107
S -0.0120 0.8081 2.4501
H 2.3384 0.6373 2.2328
H -0.8438 -1.2850 0.7085
H 1.8327 2.3059 2.6598
Si -0.8781 -0.7518 -3.1538
H 1.8156 1.0125 3.9005
N 0.1419 1.3055 0.8501
C 1.6810 1.2475 2.8479
C -1.0207 -1.3625 -1.3979
C -0.1971 0.6014 -0.1678

Frequencies (harmonic, cm-1): 39, 52, 63, 136, 175, 216, 238, 289, 318, 348, 434, 512, 594, 621, 647, 696, 722, 773, 793, 950, 955, 961, 964, 972, 990, 1040, 1074, 1137, 1251, 1333, 1374, 1414, 1459, 1466, 1595, 1653, 2257, 2259, 2267, 3055, 3119, 3121, 3163, 3177, 3212
Zero-point energy: 322 kJ/mol
Entropy at 298.15 K (vibrations below 60 cm^-1 counted as 60): 426.3 J/(mol K)
Rotational constants (GHz): 4.333, 0.560, 0.521